**Bonds broken and formed, calculated (isolated molecules, 298.15 K, bond dissociation enthalpies in kJ/mol, from a machine-learned potential, ±2 kJ/mol)**

CSCC(=O)NCCN + hydrogen chloride, Cl → NCCCl + CSCC(N)=O
Broken: C-N in CSCC(=O)NCCN 414.7, Cl-H in hydrogen chloride, Cl 431.1
Formed: C-Cl in NCCCl 359.6, N-H in CSCC(N)=O 473.9
ΔH = 845.8 - 833.5 = 12.3 kJ/mol